Tautomers (calculated, isolated molecules, 298.15 K, from a machine-learned potential, ±0.02 eV)

tautomer A: tautomer B, ΔH (A to B) (eV), ΔG (A to B) (eV)
- NC(=O)CS(=O)(=O)NC=C(N)O: NC(=O)CNS(=O)(=O)CC(N)=O, -1.017, -1.023
- NC(O)=CNS(=O)(=O)C=C(N)O: NC(=O)CNS(=O)(=O)CC(N)=O, -1.475, -1.493
- NC(=O)CNS(=O)(=O)C=C(N)O: NC(=O)CNS(=O)(=O)CC(N)=O, -0.634, -0.623
- N=C(O)CNS(=O)(=O)CC(=N)O: NC(=O)CNS(=O)(=O)CC(N)=O, -1.185, -1.204
- NC(O)=CNS(=O)(=O)CC1CC1: NC(=O)CNS(=O)(=O)CC1CC1, -1.033, -1.012
- N=C(O)CNS(=O)(=O)CC1CC1: NC(=O)CNS(=O)(=O)CC1CC1, -0.530, -0.536
- NC(=O)CNS(=O)(=O)C=CO: NC(=O)CNS(=O)(=O)CC=O, -0.079, -0.090
- N=C(O)CNS(=O)(=O)CC=O: NC(=O)CNS(=O)(=O)CC=O, -0.608, -0.599
- N=C(O)CNS(=O)(=O)C=CO: NC(=O)CNS(=O)(=O)CC=O, -0.658, -0.683
- NC(O)=CNS(=O)(=O)CC=O: NC(=O)CNS(=O)(=O)CC=O, -0.869, -0.858
- N=C(O)CNS(=O)(=O)CCO: NC(=O)CNS(=O)(=O)CCO, -0.679, -0.648
- NC(O)=CNS(=O)(=O)CCO: NC(=O)CNS(=O)(=O)CCO, -1.191, -1.147